## Computed bond lengths and angles (isolated molecules, atoms numbered as in the SMILES, hydrogens last)

### CC#CC[C@H](O)[C@@H](O)B(O)O

bond: length (Å)
C1-C2: 1.461
C2#C3: 1.207
C3-C4: 1.462
C4-C5: 1.534
C5-O6: 1.419
C5-C7: 1.522
C7-O8: 1.442
C7-B9: 1.586
B9-O10: 1.357
B9-O11: 1.358
C1-H12: 1.088
C1-H13: 1.089
C1-H14: 1.088
C4-H15: 1.093
C4-H16: 1.089
C5-H17: 1.090
O6-H18: 0.962
C7-H19: 1.094
O8-H20: 0.960
O10-H21: 0.962
O11-H22: 0.959

angle: value (degrees)
C1-C2-C3: 178.9
C2-C3-C4: 177.8
C3-C4-C5: 113.3
C4-C5-O6: 109.1
C4-C5-C7: 113.3
O6-C5-C7: 110.2
C5-C7-O8: 110.0
C5-C7-B9: 111.1
O8-C7-B9: 107.0
C7-B9-O10: 120.6
C7-B9-O11: 118.5
O10-B9-O11: 120.9

### CN(C)c1cccc(C(F)(F)NC(=O)c2ccccc2C#N)n1

bond: length (Å)
C1-N2: 1.451
N2-C3: 1.445
N2-C4: 1.362
C4:C5: 1.413
C5:C6: 1.379
C6:C7: 1.394
C7:C8: 1.381
C8-C9: 1.518
C9-F10: 1.362
C9-F11: 1.354
C9-N12: 1.411
N12-C13: 1.366
C13=O14: 1.212
C13-C15: 1.507
C15:C16: 1.394
C16:C17: 1.387
C17:C18: 1.391
C18:C19: 1.385
C19:C20: 1.400
C20-C21: 1.435
C21#N22: 1.159
C8:N23: 1.332
N23:C4: 1.341
C20:C15: 1.403
C1-H24: 1.086
C1-H25: 1.086
C1-H26: 1.093
C3-H27: 1.095
C3-H28: 1.085
C3-H29: 1.090
C5-H30: 1.078
C6-H31: 1.081
C7-H32: 1.078
N12-H33: 1.010
C16-H34: 1.080
C17-H35: 1.080
C18-H36: 1.080
C19-H37: 1.080

angle: value (degrees)
C1-N2-C3: 119.3
C1-N2-C4: 118.9
C3-N2-C4: 119.4
N2-C4-C5: 121.8
N2-C4-N23: 117.0
C5-C4-N23: 121.1
C4-C5-C6: 118.8
C5-C6-C7: 120.1
C6-C7-C8: 116.6
C7-C8-C9: 119.0
C7-C8-N23: 125.0
C9-C8-N23: 116.0
C8-C9-F10: 108.9
C8-C9-F11: 109.6

### CS(=O)(=O)[C@]12CCCCC[C@H]1CCSCC2

bond: length (Å)
C1-S2: 1.772
S2=O3: 1.438
S2=O4: 1.438
S2-C5: 1.833
C5-C6: 1.542
C6-C7: 1.531
C7-C8: 1.521
C8-C9: 1.519
C9-C10: 1.528
C10-C11: 1.539
C11-C12: 1.546
C12-C13: 1.527
C13-S14: 1.804
S14-C15: 1.801
C15-C16: 1.532
C11-C5: 1.563
C16-C5: 1.541
C1-H17: 1.085
C1-H18: 1.086
C1-H19: 1.088
C6-H20: 1.092
C6-H21: 1.094
C7-H22: 1.089
C7-H23: 1.092
C8-H24: 1.095
C8-H25: 1.092
C9-H26: 1.092
C9-H27: 1.094
C10-H28: 1.093
C10-H29: 1.092
C11-H30: 1.094
C12-H31: 1.088
C12-H32: 1.094
C13-H33: 1.089
C13-H34: 1.090
C15-H35: 1.090
C15-H36: 1.090
C16-H37: 1.089
C16-H38: 1.093

angle: value (degrees)
C1-S2-O3: 106.9
C1-S2-O4: 106.7
C1-S2-C5: 106.7
O3-S2-O4: 118.5
O3-S2-C5: 108.1
O4-S2-C5: 109.2
S2-C5-C6: 109.3
S2-C5-C11: 103.5
S2-C5-C16: 105.9
C6-C5-C11: 114.9
C6-C5-C16: 107.2
C11-C5-C16: 115.5
C5-C6-C7: 120.5
C6-C7-C8: 113.5

### COC(=O)N1CCO[C@H](OC(C)=O)C1

bond: length (Å)
C1-O2: 1.429
O2-C3: 1.350
C3=O4: 1.211
C3-N5: 1.364
N5-C6: 1.455
C6-C7: 1.515
C7-O8: 1.432
O8-C9: 1.386
C9-O10: 1.441
O10-C11: 1.348
C11-C12: 1.498
C11=O13: 1.204
C9-C14: 1.521
C14-N5: 1.451
C1-H15: 1.084
C1-H16: 1.087
C1-H17: 1.087
C6-H18: 1.091
C6-H19: 1.086
C7-H20: 1.087
C7-H21: 1.091
C9-H22: 1.087
C12-H23: 1.088
C12-H24: 1.084
C12-H25: 1.088
C14-H26: 1.091
C14-H27: 1.083

angle: value (degrees)
C1-O2-C3: 113.7
O2-C3-O4: 123.4
O2-C3-N5: 111.8
O4-C3-N5: 124.8
C3-N5-C6: 117.6
C3-N5-C14: 122.4
C6-N5-C14: 112.5
N5-C6-C7: 109.1
C6-C7-O8: 111.0
C7-O8-C9: 113.8
O8-C9-O10: 107.1
O8-C9-C14: 112.3
O10-C9-C14: 109.2
C9-O10-C11: 115.9

### c1cc(CCC[C@H]2c3nn[nH]c3[C@H]3CCCC[C@H]23)c2n[nH]nc2c1

bond: length (Å)
C1:C2: 1.427
C2:C3: 1.374
C3-C4: 1.500
C4-C5: 1.533
C5-C6: 1.531
C6-C7: 1.527
C7-C8: 1.503
C8:N9: 1.356
N9:N10: 1.308
N10:N11: 1.359
N11:C12: 1.344
C12-C13: 1.494
C13-C14: 1.518
C14-C15: 1.533
C15-C16: 1.532
C16-C17: 1.533
C17-C18: 1.515
C3:C19: 1.421
C19:N20: 1.351
N20:N21: 1.320
N21:N22: 1.320
N22:C23: 1.349
C23:C24: 1.412
C24:C1: 1.369
C18-C7: 1.551
C23:C19: 1.415
C12:C8: 1.365
C18-C13: 1.550
C1-H25: 1.081
C2-H26: 1.083
C4-H27: 1.092
C4-H28: 1.092
C5-H29: 1.090
C5-H30: 1.090
C6-H31: 1.091
C6-H32: 1.094
C7-H33: 1.096
N11-H34: 1.004
C13-H35: 1.099
C14-H36: 1.092
C14-H37: 1.094
C15-H38: 1.091
C15-H39: 1.094
C16-H40: 1.091
C16-H41: 1.094
C17-H42: 1.093
C17-H43: 1.095
C18-H44: 1.097
N21-H45: 1.006
C24-H46: 1.079

angle: value (degrees)
C2-C1-C24: 122.2
C1-C2-C3: 123.1
C2-C3-C4: 123.7
C2-C3-C19: 114.9
C4-C3-C19: 121.4
C3-C4-C5: 112.2
C4-C5-C6: 112.9
C5-C6-C7: 113.8
C6-C7-C8: 116.4
C6-C7-C18: 113.4
C8-C7-C18: 98.8
C7-C8-N9: 138.0
C7-C8-C12: 112.1
N9-C8-C12: 109.8